Calculated bond strengths (isolated molecules, 298.15 K, machine-learned potential, ±1.8 kJ/mol)

**CS(=O)n1cccc1**

| bond | radicals formed | bond dissociation enthalpy (kJ/mol) |
| --- | --- | --- |
| C-S | [CH3] + O=[S]n1cccc1 | 227 |
| N-S | C[S]=O + C1=C[N]C=C1 | 184 |
| C-H | [CH2]S(=O)n1cccc1 + [H] | 429 |
| C-H | CS(=O)n1[c]ccc1 + [H] | 503 |
| C-H | CS(=O)n1c[c]cc1 + [H] | 498 |

**ClCn1cccc1**

| bond | radicals formed | bond dissociation enthalpy (kJ/mol) |
| --- | --- | --- |
| C-Cl | [Cl] + [CH2]n1cccc1 | 321 |
| C-N | [CH2]Cl + C1=C[N]C=C1 | 326 |
| C-H | Cl[CH]n1cccc1 + [H] | 394 |
| C-H | ClCn1[c]ccc1 + [H] | 503 |
| C-H | ClCn1c[c]cc1 + [H] | 500 |

**Cln1cccc1**

| bond | radicals formed | bond dissociation enthalpy (kJ/mol) |
| --- | --- | --- |
| Cl-N | [Cl] + C1=C[N]C=C1 | 202 |
| C-H | Cln1[c]ccc1 + [H] | 508 |
| C-H | Cln1c[c]cc1 + [H] | 499 |